**Conformers (computed, gas phase, atoms numbered as in the SMILES, hydrogens last, ±0.1 kcal/mol)**

**O=C1OC[C@H](CO)[C@@H]1C1CC1**

| conformer | shape | energy above the lowest (kcal/mol) |
| --- | --- | --- |
| 1 | C4-C5-C6-O7 64°; C5-C6-O7-H17 -180°; C5-C8-C9-C10 150° | 0.00 |
| 2 | C4-C5-C6-O7 -62°; C5-C6-O7-H17 60°; C5-C8-C9-C10 152° | 0.30 |
| 3 | C4-C5-C6-O7 62°; C5-C6-O7-H17 -177°; C5-C8-C9-C10 -155° | 0.53 |
| 4 | C4-C5-C6-O7 -177°; C5-C6-O7-H17 -67°; C5-C8-C9-C10 -155° | 0.84 |
| 5 | C4-C5-C6-O7 62°; C5-C6-O7-H17 76°; C5-C8-C9-C10 -92° | 0.90 |

**CC(C)(C)[C@H]1CCC[C@@H]1CO**

| conformer | shape | energy above the lowest (kcal/mol) |
| --- | --- | --- |
| 1 | C1-C2-C5-C6 57°; C8-C9-C10-O11 64°; C9-C10-O11-H31 63° | 0.00 |
| 2 | C1-C2-C5-C6 175°; C8-C9-C10-O11 68°; C9-C10-O11-H31 -178° | 0.05 |
| 3 | C1-C2-C5-C6 172°; C8-C9-C10-O11 177°; C9-C10-O11-H31 59° | 0.67 |
| 4 | C1-C2-C5-C6 -177°; C8-C9-C10-O11 174°; C9-C10-O11-H31 179° | 1.77 |
| 5 | C1-C2-C5-C6 -77°; C8-C9-C10-O11 -70°; C9-C10-O11-H31 68° | 2.97 |

**CCC(=O)O/N=C/c1ccco1**

| conformer | shape | energy above the lowest (kcal/mol) |
| --- | --- | --- |
| 1 | C1-C2-C3-O4 0°; C2-C3-O5-N6 180°; C3-O5-N6-C7 -180°; N6-C7-C8-C9 0° | 0.00 |
| 2 | C1-C2-C3-O4 0°; C2-C3-O5-N6 0°; C3-O5-N6-C7 -180°; N6-C7-C8-C9 -180° | 0.04 |
| 3 | C1-C2-C3-O4 0°; C2-C3-O5-N6 0°; C3-O5-N6-C7 180°; N6-C7-C8-C9 0° | 0.18 |
| 4 | C1-C2-C3-O4 -1°; C2-C3-O5-N6 -180°; C3-O5-N6-C7 -180°; N6-C7-C8-C9 180° | 0.71 |
| 5 | C1-C2-C3-O4 97°; C2-C3-O5-N6 177°; C3-O5-N6-C7 -179°; N6-C7-C8-C9 1° | 0.88 |

**CCC(=O)O/N=C\c1ccco1**

| conformer | shape | energy above the lowest (kcal/mol) |
| --- | --- | --- |
| 1 | C1-C2-C3-O4 0°; C2-C3-O5-N6 1°; C3-O5-N6-C7 180°; N6-C7-C8-C9 0° | 0.00 |
| 2 | C1-C2-C3-O4 -98°; C2-C3-O5-N6 3°; C3-O5-N6-C7 180°; N6-C7-C8-C9 0° | 1.03 |
| 3 | C1-C2-C3-O4 0°; C2-C3-O5-N6 -180°; C3-O5-N6-C7 -180°; N6-C7-C8-C9 0° | 1.10 |

**CO/C(C[N+](=O)[O-])=N/CCO**

| conformer | shape | energy above the lowest (kcal/mol) |
| --- | --- | --- |
| 1 | C1-O2-C3-C4 -176°; O2-C3-C4-N5 72°; C3-C4-N5-O6 -138°; C3-N8-C9-C10 -93°; N8-C9-C10-O11 70° | 0.00 |
| 2 | C1-O2-C3-C4 -177°; O2-C3-C4-N5 80°; C3-C4-N5-O6 -139°; C3-N8-C9-C10 149°; N8-C9-C10-O11 58° | 0.35 |
| 3 | C1-O2-C3-C4 177°; O2-C3-C4-N5 -85°; C3-C4-N5-O6 -36°; C3-N8-C9-C10 -140°; N8-C9-C10-O11 -58°; hydrogen bond O11-H···N8 2.30 Å | 0.38 |
| 4 | C1-O2-C3-C4 177°; O2-C3-C4-N5 -84°; C3-C4-N5-O6 -38°; C3-N8-C9-C10 159°; N8-C9-C10-O11 57°; hydrogen bond O11-H···N8 2.29 Å | 0.69 |

**CO/C(C[N+](=O)[O-])=N\CCO**

| conformer | shape | energy above the lowest (kcal/mol) |
| --- | --- | --- |
| 1 | C1-O2-C3-C4 -4°; O2-C3-C4-N5 72°; C3-C4-N5-O6 16°; C3-N8-C9-C10 -171°; N8-C9-C10-O11 -57° | 0.00 |
| 2 | C1-O2-C3-C4 6°; O2-C3-C4-N5 -71°; C3-C4-N5-O6 163°; C3-N8-C9-C10 -176°; N8-C9-C10-O11 -58° | 0.11 |
| 3 | C1-O2-C3-C4 35°; O2-C3-C4-N5 -81°; C3-C4-N5-O6 160°; C3-N8-C9-C10 101°; N8-C9-C10-O11 -62° | 0.16 |